Computed tautomeric equilibria (gas phase, 298.15 K, ±0.018 eV)

| tautomer A | tautomer B | ΔH (A to B) (eV) | ΔG (A to B) (eV) |
| --- | --- | --- | --- |
| OC(O)=CC1OC1Cl | O=C(O)CC1OC1Cl | -0.848 | -0.860 |
| C#CCC(CC=C)N=O | C#CCC(CC=C)=NO | -0.743 | -0.720 |
| C=CCC(N=O)B(O)O | C=CCC(=NO)B(O)O | -0.882 | -0.862 |
| C=CCC(N=O)C(=C)C | C=CCC(=NO)C(=C)C | -0.846 | -0.820 |